Bonds broken and formed, calculated (isolated molecules, 298.15 K, bond dissociation enthalpies in kJ/mol, machine-learned potential, ±2 kJ/mol)

NC(=O)CCCC1CC1 + chloromethane (CCl) → CCCCC1CC1 + NC(=O)Cl; broken C-C in NC(=O)CCCC1CC1 367, C-Cl in chloromethane (CCl) 350; formed C-C in CCCCC1CC1 374, C-Cl in NC(=O)Cl 353; ΔH 717 - 727 = -10 kJ/mol

NC(=O)CCCCCO + chlorine (ClCl) → NC(=O)CCCCl + OCCCl; broken C-C in NC(=O)CCCCCO 377, Cl-Cl in chlorine (ClCl) 242; formed C-Cl in NC(=O)CCCCl 362, C-Cl in OCCCl 360; ΔH 619 - 722 = -103 kJ/mol

NC(=O)CCCCCl + chlorine (ClCl) → dichloromethane (ClCCl) + NC(=O)CCCCl; broken C-C in NC(=O)CCCCCl 374, Cl-Cl in chlorine (ClCl) 242; formed C-Cl in dichloromethane (ClCCl) 330, C-Cl in NC(=O)CCCCl 362; ΔH 616 - 692 = -76 kJ/mol

NC(=O)CCCCF + chlorine (ClCl) → FCCCCCl + NC(=O)Cl; broken C-C in NC(=O)CCCCF 368, Cl-Cl in chlorine (ClCl) 242; formed C-Cl in FCCCCCl 357, C-Cl in NC(=O)Cl 353; ΔH 610 - 710 = -100 kJ/mol

NC(=O)CCCS + methane (C) → CC(CCS)C(N)=O + hydrogen ([H][H]); broken C-H in NC(=O)CCCS 396, C-H in methane (C) 438; formed C-C in CC(CCS)C(N)=O 355, H-H in hydrogen ([H][H]) 435; ΔH 834 - 790 = 44 kJ/mol

NC(=O)CCC[N+](=O)[O-] + ammonia (N) → NC(=O)CC(N)C[N+](=O)[O-] + hydrogen ([H][H]); broken C-H in NC(=O)CCC[N+](=O)[O-] 419, N-H in ammonia (N) 449; formed C-N in NC(=O)CC(N)C[N+](=O)[O-] 366, H-H in hydrogen ([H][H]) 435; ΔH 868 - 801 = 67 kJ/mol

NCCCC(=O)O + methane (C) → acetic acid (CC(=O)O) + CCCN; broken C-C in NCCCC(=O)O 393, C-H in methane (C) 438; formed C-C in acetic acid (CC(=O)O) 392, C-H in CCCN 424; ΔH 831 - 816 = 15 kJ/mol